**Vibrations (calculated, gas phase, harmonic)**

**COC/N=C(\C[S@](C)=O)OC, C6H13NO3S**

Frequencies (harmonic, cm-1): 30, 42, 82, 95, 107, 135, 191, 193, 211, 229, 245, 265, 317, 343, 405, 424, 460, 543, 560, 682, 692, 749, 828, 899, 954, 967, 980, 1044, 1081, 1101, 1118, 1163, 1178, 1184, 1186, 1224, 1231, 1252, 1318, 1325, 1336, 1418, 1445, 1452, 1473, 1475, 1480, 1489, 1495, 1507, 1510, 1522, 1736, 3008, 3033, 3048, 3056, 3081, 3082, 3104, 3134, 3144, 3146, 3156, 3161, 3170
Zero-point energy: 5.374 eV
Entropy at 298.15 K (vibrations below 60 cm^-1 counted as 60): 482.4 J/(mol K)
Rotational constants (GHz): 1.233, 0.658, 0.484

**COC/N=C(/Cc1ccc(C)cc1)OC, C12H17NO2**

Frequencies (harmonic, cm-1): 20, 20, 34, 54, 60, 96, 103, 146, 150, 202, 208, 221, 281, 302, 339, 364, 374, 414, 440, 474, 511, 539, 607, 653, 709, 717, 785, 807, 844, 854, 861, 942, 969, 975, 993, 1010, 1041, 1059, 1065, 1077, 1122, 1131, 1171, 1180, 1182, 1189, 1204, 1218, 1223, 1233, 1245, 1300, 1306, 1321, 1337, 1366, 1412, 1418, 1446, 1473, 1477, 1487, 1490, 1496, 1497, 1502, 1513, 1516, 1523, 1555, 1623, 1665, 1736, 2974, 2998, 3039, 3042, 3063, 3078, 3085, 3106, 3116, 3124, 3128, 3143, 3160, 3162, 3170, 3180, 3185
Zero-point energy: 7.416 eV
Entropy at 298.15 K (vibrations below 60 cm^-1 counted as 60): 540.6 J/(mol K)
Rotational constants (GHz): 1.192, 0.271, 0.245

**COC/N=C(\Cc1ccc(C)cc1)OC, C12H17NO2**

Frequencies (harmonic, cm-1): 12, 28, 54, 68, 78, 92, 128, 142, 181, 197, 211, 242, 260, 315, 328, 363, 392, 417, 437, 466, 505, 567, 651, 652, 714, 725, 781, 811, 845, 855, 866, 930, 947, 972, 987, 1008, 1043, 1059, 1065, 1099, 1108, 1132, 1160, 1184, 1185, 1192, 1206, 1223, 1226, 1230, 1244, 1310, 1324, 1334, 1346, 1357, 1411, 1417, 1445, 1474, 1479, 1482, 1489, 1495, 1497, 1502, 1508, 1514, 1529, 1555, 1623, 1664, 1714, 3008, 3025, 3037, 3058, 3063, 3072, 3079, 3103, 3126, 3138, 3138, 3141, 3167, 3168, 3169, 3196, 3197
Zero-point energy: 7.435 eV
Entropy at 298.15 K (vibrations below 60 cm^-1 counted as 60): 532.5 J/(mol K)
Rotational constants (GHz): 0.904, 0.397, 0.316

**C#CCC[C@H](O)[Si](C)(C)C, C8H16OSi**

Frequencies (harmonic, cm-1): 29, 49, 75, 111, 136, 144, 159, 167, 185, 188, 203, 213, 258, 298, 334, 345, 355, 451, 552, 624, 646, 651, 679, 689, 703, 709, 762, 765, 822, 859, 866, 870, 899, 948, 1012, 1075, 1102, 1169, 1217, 1233, 1286, 1287, 1293, 1322, 1354, 1386, 1399, 1457, 1462, 1463, 1469, 1470, 1479, 1482, 1490, 2169, 2996, 3025, 3029, 3029, 3034, 3055, 3082, 3098, 3107, 3108, 3110, 3110, 3119, 3121, 3462, 3814
Zero-point energy: 5.958 eV
Entropy at 298.15 K (vibrations below 60 cm^-1 counted as 60): 500.4 J/(mol K)
Rotational constants (GHz): 1.825, 0.593, 0.585

**C[Si](C)(C)[C@H](O)CB(O)O, C5H15BO3Si**

Frequencies (harmonic, cm-1): 39, 63, 80, 92, 136, 152, 157, 172, 183, 188, 210, 230, 284, 308, 343, 360, 414, 463, 536, 612, 632, 678, 698, 700, 720, 752, 771, 775, 800, 842, 863, 866, 887, 970, 1034, 1049, 1130, 1146, 1212, 1286, 1289, 1294, 1297, 1305, 1358, 1408, 1436, 1454, 1459, 1462, 1462, 1470, 1475, 1479, 2966, 3019, 3022, 3028, 3030, 3077, 3101, 3107, 3110, 3112, 3114, 3118, 3716, 3834, 3850
Zero-point energy: 5.622 eV
Entropy at 298.15 K (vibrations below 60 cm^-1 counted as 60): 497.9 J/(mol K)
Rotational constants (GHz): 1.877, 0.571, 0.514

**C[Si](C)(C)[C@H](O)CC#N, C6H13NOSi**

Frequencies (harmonic, cm-1): 43, 65, 92, 137, 145, 153, 164, 170, 189, 198, 217, 290, 332, 366, 384, 421, 509, 628, 681, 700, 707, 724, 766, 780, 864, 864, 869, 890, 937, 1035, 1076, 1185, 1244, 1284, 1290, 1292, 1298, 1363, 1397, 1458, 1461, 1462, 1465, 1470, 1474, 1479, 2289, 2990, 3027, 3030, 3032, 3061, 3108, 3110, 3111, 3113, 3115, 3120, 3125, 3783
Zero-point energy: 4.900 eV
Entropy at 298.15 K (vibrations below 60 cm^-1 counted as 60): 469.9 J/(mol K)
Rotational constants (GHz): 2.282, 0.763, 0.708